## Conformers, computed (isolated molecules, atoms numbered as in the SMILES, hydrogens last, ±0.1 kcal/mol)

### C=C[C@H](N/C=C/CCO)c1cccs1

conformer,shape,relative energy (kcal/mol)
1,C1-C2-C3-N4 -117°; C2-C3-N4-C5 -180°; C3-N4-C5-C6 -16°; C5-C6-C7-C8 -112°; C6-C7-C8-O9 59°,0.00
2,C1-C2-C3-N4 -7°; C2-C3-N4-C5 169°; C3-N4-C5-C6 140°; C5-C6-C7-C8 -104°; C6-C7-C8-O9 62°,0.35
3,C1-C2-C3-N4 -118°; C2-C3-N4-C5 62°; C3-N4-C5-C6 22°; C5-C6-C7-C8 113°; C6-C7-C8-O9 -60°,0.78
4,C1-C2-C3-N4 -125°; C2-C3-N4-C5 -61°; C3-N4-C5-C6 -13°; C5-C6-C7-C8 110°; C6-C7-C8-O9 -60°,1.05
5,C1-C2-C3-N4 120°; C2-C3-N4-C5 170°; C3-N4-C5-C6 -9°; C5-C6-C7-C8 106°; C6-C7-C8-O9 60°,1.41

### C=C[C@H](N/C=C\CCO)c1cccs1

conformer,shape,relative energy (kcal/mol)
1,C1-C2-C3-N4 -118°; C2-C3-N4-C5 174°; C3-N4-C5-C6 -145°; C5-C6-C7-C8 -85°; C6-C7-C8-O9 64°,0.00
2,C1-C2-C3-N4 -122°; C2-C3-N4-C5 63°; C3-N4-C5-C6 144°; C5-C6-C7-C8 86°; C6-C7-C8-O9 -64°,0.28
3,C1-C2-C3-N4 6°; C2-C3-N4-C5 70°; C3-N4-C5-C6 -149°; C5-C6-C7-C8 -86°; C6-C7-C8-O9 64°,0.36
4,C1-C2-C3-N4 -119°; C2-C3-N4-C5 174°; C3-N4-C5-C6 -160°; C5-C6-C7-C8 90°; C6-C7-C8-O9 -57°,0.65
5,C1-C2-C3-N4 -122°; C2-C3-N4-C5 -60°; C3-N4-C5-C6 141°; C5-C6-C7-C8 87°; C6-C7-C8-O9 -63°,1.17

### C=C[C@H](N/C=C\CCl)C(F)(F)F

conformer,shape,relative energy (kcal/mol)
1,C1-C2-C3-N4 -11°; C2-C3-N4-C5 156°; C3-N4-C5-C6 166°; C5-C6-C7-Cl8 -66°; C2-C3-C9-F10 -56°,0.00
2,C1-C2-C3-N4 -128°; C2-C3-N4-C5 56°; C3-N4-C5-C6 164°; C5-C6-C7-Cl8 -69°; C2-C3-C9-F10 175°,0.69
3,C1-C2-C3-N4 -6°; C2-C3-N4-C5 86°; C3-N4-C5-C6 -154°; C5-C6-C7-Cl8 -72°; C2-C3-C9-F10 -51°,1.08
4,C1-C2-C3-N4 -122°; C2-C3-N4-C5 -50°; C3-N4-C5-C6 166°; C5-C6-C7-Cl8 -68°; C2-C3-C9-F10 61°,2.34